# Computed bond lengths and angles (isolated molecules, atoms numbered as in the SMILES, hydrogens last)

## C1C[C@H]2CC[C@H]3CC[C@H]3[C@H]2NCS1

| bond | length (Å) |
| --- | --- |
| C1-C2 | 1.528 |
| C2-C3 | 1.536 |
| C3-C4 | 1.529 |
| C4-C5 | 1.521 |
| C5-C6 | 1.516 |
| C6-C7 | 1.545 |
| C7-C8 | 1.545 |
| C8-C9 | 1.545 |
| C9-C10 | 1.550 |
| C10-N11 | 1.466 |
| N11-C12 | 1.437 |
| C12-S13 | 1.831 |
| S13-C1 | 1.812 |
| C10-C3 | 1.534 |
| C9-C6 | 1.552 |
| C1-H14 | 1.091 |
| C1-H15 | 1.090 |
| C2-H16 | 1.092 |
| C2-H17 | 1.093 |
| C3-H18 | 1.097 |
| C4-H19 | 1.092 |
| C4-H20 | 1.096 |
| C5-H21 | 1.093 |
| C5-H22 | 1.094 |
| C6-H23 | 1.092 |
| C7-H24 | 1.088 |
| C7-H25 | 1.090 |
| C8-H26 | 1.089 |
| C8-H27 | 1.086 |
| C9-H28 | 1.091 |
| C10-H29 | 1.092 |
| N11-H30 | 1.011 |
| C12-H31 | 1.089 |
| C12-H32 | 1.090 |

| angle | value (degrees) |
| --- | --- |
| C2-C1-S13 | 113.8 |
| C1-C2-C3 | 117.1 |
| C2-C3-C4 | 109.2 |
| C2-C3-C10 | 114.5 |
| C4-C3-C10 | 110.6 |
| C3-C4-C5 | 111.9 |
| C4-C5-C6 | 112.1 |
| C5-C6-C7 | 122.4 |
| C5-C6-C9 | 118.8 |
| C7-C6-C9 | 87.9 |
| C6-C7-C8 | 87.7 |
| C7-C8-C9 | 88.2 |
| C8-C9-C10 | 114.8 |
| C8-C9-C6 | 87.4 |

## C1C[C@H]2CC[C@H]3CC[C@H]3[C@@H]2NCS1

| bond | length (Å) |
| --- | --- |
| C1-C2 | 1.527 |
| C2-C3 | 1.528 |
| C3-C4 | 1.545 |
| C4-C5 | 1.527 |
| C5-C6 | 1.523 |
| C6-C7 | 1.547 |
| C7-C8 | 1.548 |
| C8-C9 | 1.542 |
| C9-C10 | 1.518 |
| C10-N11 | 1.462 |
| N11-C12 | 1.433 |
| C12-S13 | 1.846 |
| S13-C1 | 1.808 |
| C10-C3 | 1.542 |
| C9-C6 | 1.553 |
| C1-H14 | 1.092 |
| C1-H15 | 1.090 |
| C2-H16 | 1.094 |
| C2-H17 | 1.094 |
| C3-H18 | 1.098 |
| C4-H19 | 1.093 |
| C4-H20 | 1.091 |
| C5-H21 | 1.091 |
| C5-H22 | 1.094 |
| C6-H23 | 1.091 |
| C7-H24 | 1.090 |
| C7-H25 | 1.088 |
| C8-H26 | 1.089 |
| C8-H27 | 1.088 |
| C9-H28 | 1.092 |
| C10-H29 | 1.095 |
| N11-H30 | 1.009 |
| C12-H31 | 1.090 |
| C12-H32 | 1.088 |

| angle | value (degrees) |
| --- | --- |
| C2-C1-S13 | 114.6 |
| C1-C2-C3 | 116.7 |
| C2-C3-C4 | 109.9 |
| C2-C3-C10 | 113.1 |
| C4-C3-C10 | 111.4 |
| C3-C4-C5 | 111.5 |
| C4-C5-C6 | 108.0 |
| C5-C6-C7 | 120.7 |
| C5-C6-C9 | 114.1 |
| C7-C6-C9 | 88.6 |
| C6-C7-C8 | 88.9 |
| C7-C8-C9 | 88.9 |
| C8-C9-C10 | 113.6 |
| C8-C9-C6 | 89.0 |

## C1C[C@H]2CC[C@H]3CC[C@@H]3[C@H]2NCS1

| bond | length (Å) |
| --- | --- |
| C1-C2 | 1.530 |
| C2-C3 | 1.526 |
| C3-C4 | 1.542 |
| C4-C5 | 1.548 |
| C5-C6 | 1.517 |
| C6-C7 | 1.545 |
| C7-C8 | 1.556 |
| C8-C9 | 1.542 |
| C9-C10 | 1.512 |
| C10-N11 | 1.457 |
| N11-C12 | 1.435 |
| C12-S13 | 1.825 |
| S13-C1 | 1.805 |
| C10-C3 | 1.573 |
| C9-C6 | 1.524 |
| C1-H14 | 1.092 |
| C1-H15 | 1.089 |
| C2-H16 | 1.093 |
| C2-H17 | 1.093 |
| C3-H18 | 1.096 |
| C4-H19 | 1.091 |
| C4-H20 | 1.094 |
| C5-H21 | 1.091 |
| C5-H22 | 1.092 |
| C6-H23 | 1.095 |
| C7-H24 | 1.090 |
| C7-H25 | 1.088 |
| C8-H26 | 1.087 |
| C8-H27 | 1.091 |
| C9-H28 | 1.096 |
| C10-H29 | 1.094 |
| N11-H30 | 1.011 |
| C12-H31 | 1.090 |
| C12-H32 | 1.090 |

| angle | value (degrees) |
| --- | --- |
| C2-C1-S13 | 114.2 |
| C1-C2-C3 | 115.7 |
| C2-C3-C4 | 109.0 |
| C2-C3-C10 | 115.1 |
| C4-C3-C10 | 112.4 |
| C3-C4-C5 | 113.9 |
| C4-C5-C6 | 107.0 |
| C5-C6-C7 | 128.9 |
| C5-C6-C9 | 111.9 |
| C7-C6-C9 | 87.6 |
| C6-C7-C8 | 87.0 |
| C7-C8-C9 | 86.6 |
| C8-C9-C10 | 128.4 |
| C8-C9-C6 | 88.3 |

## C1C[C@H]2CC[C@H]3CC[C@@H]3[C@@H]2NCS1

| bond | length (Å) |
| --- | --- |
| C1-C2 | 1.526 |
| C2-C3 | 1.530 |
| C3-C4 | 1.543 |
| C4-C5 | 1.546 |
| C5-C6 | 1.518 |
| C6-C7 | 1.545 |
| C7-C8 | 1.555 |
| C8-C9 | 1.542 |
| C9-C10 | 1.519 |
| C10-N11 | 1.461 |
| N11-C12 | 1.434 |
| C12-S13 | 1.834 |
| S13-C1 | 1.808 |
| C10-C3 | 1.569 |
| C9-C6 | 1.527 |
| C1-H14 | 1.089 |
| C1-H15 | 1.091 |
| C2-H16 | 1.092 |
| C2-H17 | 1.096 |
| C3-H18 | 1.095 |
| C4-H19 | 1.093 |
| C4-H20 | 1.092 |
| C5-H21 | 1.091 |
| C5-H22 | 1.092 |
| C6-H23 | 1.095 |
| C7-H24 | 1.091 |
| C7-H25 | 1.088 |
| C8-H26 | 1.088 |
| C8-H27 | 1.088 |
| C9-H28 | 1.094 |
| C10-H29 | 1.095 |
| N11-H30 | 1.013 |
| C12-H31 | 1.088 |
| C12-H32 | 1.091 |

| angle | value (degrees) |
| --- | --- |
| C2-C1-S13 | 115.3 |
| C1-C2-C3 | 116.5 |
| C2-C3-C4 | 108.3 |
| C2-C3-C10 | 114.1 |
| C4-C3-C10 | 113.6 |
| C3-C4-C5 | 114.5 |
| C4-C5-C6 | 107.4 |
| C5-C6-C7 | 128.7 |
| C5-C6-C9 | 112.1 |
| C7-C6-C9 | 87.6 |
| C6-C7-C8 | 87.0 |
| C7-C8-C9 | 86.7 |
| C8-C9-C10 | 128.8 |
| C8-C9-C6 | 88.2 |

## C1C[C@H]2CC[C@@H]3CCC[C@H]3[C@H]2C1

| bond | length (Å) |
| --- | --- |
| C1-C2 | 1.544 |
| C2-C3 | 1.528 |
| C3-C4 | 1.531 |
| C4-C5 | 1.529 |
| C5-C6 | 1.516 |
| C6-C7 | 1.525 |
| C7-C8 | 1.550 |
| C8-C9 | 1.549 |
| C9-C10 | 1.526 |
| C10-C11 | 1.519 |
| C11-C12 | 1.537 |
| C12-C1 | 1.548 |
| C11-C3 | 1.540 |
| C10-C6 | 1.526 |
| C1-H13 | 1.089 |
| C1-H14 | 1.089 |
| C2-H15 | 1.091 |
| C2-H16 | 1.091 |
| C3-H17 | 1.094 |
| C4-H18 | 1.092 |
| C4-H19 | 1.095 |
| C5-H20 | 1.092 |
| C5-H21 | 1.095 |
| C6-H22 | 1.098 |
| C7-H23 | 1.089 |
| C7-H24 | 1.093 |
| C8-H25 | 1.089 |
| C8-H26 | 1.089 |
| C9-H27 | 1.092 |
| C9-H28 | 1.090 |
| C10-H29 | 1.099 |
| C11-H30 | 1.095 |
| C12-H31 | 1.091 |
| C12-H32 | 1.089 |

| angle | value (degrees) |
| --- | --- |
| C2-C1-C12 | 106.0 |
| C1-C2-C3 | 104.9 |
| C2-C3-C4 | 112.0 |
| C2-C3-C11 | 102.2 |
| C4-C3-C11 | 112.2 |
| C3-C4-C5 | 112.7 |
| C4-C5-C6 | 109.1 |
| C5-C6-C7 | 118.6 |
| C5-C6-C10 | 111.2 |
| C7-C6-C10 | 102.0 |
| C6-C7-C8 | 104.3 |
| C7-C8-C9 | 105.9 |
| C8-C9-C10 | 104.0 |
| C9-C10-C11 | 119.2 |

## C1C[C@H]2CC[C@@H]3CCC[C@@H]3[C@H]2C1

| bond | length (Å) |
| --- | --- |
| C1-C2 | 1.542 |
| C2-C3 | 1.528 |
| C3-C4 | 1.527 |
| C4-C5 | 1.523 |
| C5-C6 | 1.527 |
| C6-C7 | 1.528 |
| C7-C8 | 1.542 |
| C8-C9 | 1.545 |
| C9-C10 | 1.538 |
| C10-C11 | 1.523 |
| C11-C12 | 1.538 |
| C12-C1 | 1.545 |
| C11-C3 | 1.536 |
| C10-C6 | 1.536 |
| C1-H13 | 1.089 |
| C1-H14 | 1.089 |
| C2-H15 | 1.091 |
| C2-H16 | 1.091 |
| C3-H17 | 1.093 |
| C4-H18 | 1.095 |
| C4-H19 | 1.092 |
| C5-H20 | 1.092 |
| C5-H21 | 1.095 |
| C6-H22 | 1.093 |
| C7-H23 | 1.091 |
| C7-H24 | 1.091 |
| C8-H25 | 1.089 |
| C8-H26 | 1.088 |
| C9-H27 | 1.091 |
| C9-H28 | 1.089 |
| C10-H29 | 1.096 |
| C11-H30 | 1.096 |
| C12-H31 | 1.089 |
| C12-H32 | 1.091 |

| angle | value (degrees) |
| --- | --- |
| C2-C1-C12 | 105.6 |
| C1-C2-C3 | 104.8 |
| C2-C3-C4 | 112.2 |
| C2-C3-C11 | 102.2 |
| C4-C3-C11 | 111.3 |
| C3-C4-C5 | 111.3 |
| C4-C5-C6 | 111.2 |
| C5-C6-C7 | 112.2 |
| C5-C6-C10 | 111.3 |
| C7-C6-C10 | 102.2 |
| C6-C7-C8 | 104.8 |
| C7-C8-C9 | 105.6 |
| C8-C9-C10 | 106.0 |
| C9-C10-C11 | 114.3 |